Computed isomers (isolated molecules, 298.15 K)

**C11H20O (±0.2 kcal/mol)**

| isomer | ΔH relative to the lowest isomer listed (kcal/mol) |
| --- | --- |
| COC/C(=C/C(C)(C)C)C1CC1 | 0.0 |
| COC/C(=C\C(C)(C)C)C1CC1 | 0.8 |

**C8H13ClN2OSi (±0.6 kcal/mol)**

| isomer | ΔH relative to the lowest isomer listed (kcal/mol) |
| --- | --- |
| C[Si](C)(CCl)[C@@H]1Cc2nc[nH]c2O1 | 28.0 |
| C[Si](C)(C)c1cc([C@@H](O)Cl)ncn1 | 0.0 |

**C7H7NO2 (±0.5 kcal/mol)**

| isomer | ΔH relative to the lowest isomer listed (kcal/mol) |
| --- | --- |
| O=[N+]([O-])Cc1ccccc1 | 65.0 |
| Oc1cc([C@@H]2CO2)ccn1 | 28.6 |
| CC(=O)c1ccnc(O)c1 | 0.0 |
| Cc1cccc(ON=O)c1 | 63.3 |

**C3H3F4NO2 (±0.5 kcal/mol)**

| isomer | ΔH relative to the lowest isomer listed (kcal/mol) |
| --- | --- |
| O=N[C@@H](CF)OC(F)(F)F | 74.0 |
| O=C(O)N(CF)C(F)(F)F | 0.0 |